Tautomeric equilibria, calculated (isolated molecules, 298.15 K, from a machine-learned potential, ±0.016 eV):

tautomer A          tautomer B          ΔH (A to B) (eV)  ΔG (A to B) (eV)
O=C(C=CCF)CCO       OCC=C(O)C=CCF       0.377             0.384
Cc1cc(CN)[nH]n1     Cc1cc(CN)n[nH]1     0.057             0.033
NC(Cl)C(=O)OCO      NC(Cl)=C(O)OCO      1.107             1.111
NC(Cl)C(=O)OCO      N=C(Cl)C(O)OCO      0.847             0.845
C#CCC(=O)N(C)CO     C#CC=C(O)N(C)CO     0.591             0.604
CC(=O)C(=O)CS(C)=O  C=C(O)C(O)=CS(C)=O  0.487             0.536
CC(=O)C(=O)CS(C)=O  C=C(O)C(=O)CS(C)=O  0.234             0.284
CC(=O)C(=O)CS(C)=O  CC(=O)C(O)=CS(C)=O  0.048             0.071
Oc1nc[nH]n1         O=c1[nH]cn[nH]1     -0.305            -0.314
Oc1nc[nH]n1         O=c1nc[nH][nH]1     0.387             0.387
Oc1nc[nH]n1         Oc1nnc[nH]1         0.254             0.249
Oc1nc[nH]n1         Oc1ncn[nH]1         -0.033            -0.035